**Computed reaction energies (isolated molecules, 298.15 K, machine-learned potential, ±2 kJ/mol)**

reaction: type | ΔH (kJ/mol)
N=C(N)CS + ClCl = N=C(N)C(S)Cl + Cl: chlorination of a saturated carbon | -109
N=C(N)CS + C = CC(=N)N + CS: exchange of groups with methane | 13
N=C(N)CS + [H][H] = NC(N)CS: hydrogenation of the C=N bond | -55
N=C(N)CS + C = CCS + N=CN: exchange of groups with methane | 30
COC1CCC1C(N)=O + [H][H] = COCCCCC(N)=O: opening of the four-membered ring with hydrogen | -121
COC1CCC1C(N)=O + ClCl = COC1CCC1(Cl)C(N)=O + Cl: chlorination of a saturated carbon | -128
COC1CCC1C(N)=O + O = COC1CCC1C(=O)O + N: hydrolysis of the C(=O)-N bond | 6
COC1CCC1C(N)=O + ClCl = COC1(Cl)CCC1C(N)=O + Cl: chlorination of a saturated carbon | -142